Calculated geometry and vibrations (isolated molecules, Å, at the energy minimum)

OC[C@]12CCCC[C@@H]3CNC[C@@]31CCCC2, C14H25NO:

41
OC[C@]12CCCC[C@@H]3CNC[C@@]31CCCC2 C14H25NO
O 2.090 1.351 1.535
C 1.880 0.925 0.205
C 0.952 -0.293 0.038
C 1.100 -0.775 -1.426
C 0.887 0.205 -2.575
C -0.524 0.759 -2.692
C -0.883 1.718 -1.566
C -1.359 1.082 -0.260
C -1.589 2.181 0.802
N -0.627 1.873 1.860
C -0.656 0.415 1.942
C -0.540 -0.052 0.469
C -1.314 -1.380 0.345
C -0.714 -2.497 1.193
C 0.752 -2.729 0.850
C 1.539 -1.424 0.914
H 1.273 1.821 1.774
H 1.528 1.763 -0.398
H 2.859 0.638 -0.186
H 0.448 -1.630 -1.599
H 2.119 -1.164 -1.513
H 1.136 -0.325 -3.498
H 1.590 1.039 -2.508
H -1.247 -0.063 -2.727
H -0.613 1.287 -3.644
H -1.704 2.360 -1.896
H -0.043 2.390 -1.382
H -2.328 0.632 -0.493
H -2.619 2.138 1.174
H -1.414 3.179 0.401
H -0.897 2.297 2.738
H 0.138 0.056 2.588
H -1.617 0.058 2.341
H -1.362 -1.691 -0.700
H -2.346 -1.198 0.657
H -1.289 -3.414 1.058
H -0.798 -2.229 2.251
H 1.189 -3.453 1.539
H 0.828 -3.167 -0.147
H 1.606 -1.086 1.947
H 2.569 -1.595 0.591

Frequencies (harmonic, cm-1): 56, 133, 168, 176, 190, 200, 254, 268, 280, 294, 324, 335, 364, 388, 400, 415, 436, 459, 499, 519, 550, 563, 618, 622, 677, 764, 791, 806, 829, 849, 870, 884, 895, 906, 913, 930, 958, 973, 996, 997, 1010, 1025, 1032, 1042, 1062, 1077, 1093, 1109, 1122, 1131, 1138, 1143, 1158, 1176, 1203, 1205, 1214, 1221, 1250, 1263, 1280, 1286, 1293, 1301, 1304, 1318, 1323, 1355, 1364, 1368, 1374, 1379, 1388, 1390, 1397, 1402, 1404, 1406, 1419, 1439, 1477, 1489, 1492, 1494, 1496, 1504, 1508, 1512, 1514, 1515, 1521, 1532, 2955, 2984, 3011, 3017, 3019, 3021, 3024, 3028, 3029, 3031, 3034, 3041, 3060, 3064, 3065, 3067, 3071, 3076, 3079, 3094, 3096, 3100, 3141, 3523, 3581
Zero-point energy: 1003.0 kJ/mol
Entropy at 298.15 K (vibrations below 60 cm^-1 counted as 60): 470.4 J/(mol K)
Rotational constants (GHz): 0.638, 0.573, 0.491

OC[C@]12CCCN[C@@H]1OCN2, C7H14N2O2:

25
OC[C@]12CCCN[C@@H]1OCN2 C7H14N2O2
O 2.443 0.757 -1.125
C 1.139 1.080 -0.678
C 0.559 -0.093 0.118
C 0.257 -1.286 -0.766
C -0.936 -0.915 -1.665
C -2.113 -0.307 -0.897
N -1.683 0.818 -0.049
C -0.712 0.275 0.859
O -0.283 1.158 1.864
C 1.042 0.715 2.219
N 1.471 -0.305 1.254
H 2.892 0.384 -0.358
H 1.144 1.977 -0.055
H 0.540 1.299 -1.554
H -0.004 -2.142 -0.137
H 1.121 -1.561 -1.370
H -1.290 -1.804 -2.188
H -0.607 -0.212 -2.429
H -2.860 0.057 -1.600
H -2.580 -1.098 -0.292
H -2.477 1.180 0.465
H -1.099 -0.648 1.340
H 1.046 0.304 3.228
H 1.688 1.589 2.176
H 1.302 -1.225 1.643

Frequencies (harmonic, cm-1): 93, 142, 167, 214, 251, 302, 346, 352, 373, 448, 498, 514, 536, 598, 655, 728, 784, 823, 860, 870, 895, 940, 950, 974, 1002, 1027, 1042, 1084, 1092, 1103, 1136, 1148, 1176, 1188, 1199, 1220, 1251, 1285, 1299, 1307, 1354, 1357, 1377, 1385, 1391, 1417, 1427, 1442, 1464, 1473, 1491, 1498, 1512, 1532, 1550, 2837, 2948, 3022, 3044, 3059, 3060, 3099, 3102, 3108, 3110, 3158, 3518, 3521, 3768
Zero-point energy: 585.5 kJ/mol
Entropy at 298.15 K (vibrations below 60 cm^-1 counted as 60): 394.4 J/(mol K)
Rotational constants (GHz): 1.520, 1.177, 0.853